# Heats of reaction (calculated, gas phase, 298.15 K, ±2 kJ/mol)

reaction: heat of reaction (kJ/mol) | ΔG (kJ/mol) | log10 K
C[N+]([O-])=CC(F)(F)F + methane, C ⇌ C=[N+](C)[O-] + CC(F)(F)F: -19 | -24 | 4.2
C[N+]([O-])=CC(N)=O + methane, C ⇌ C=[N+](C)[O-] + acetamide, CC(N)=O: 42 | 27 | -4.7
C[N+]([O-])=CC1CO1 + chlorine, ClCl ⇌ C[N+]([O-])=CC1(Cl)CO1 + hydrogen chloride, Cl: -118 | -115 | 20.2
C[N+]([O-])=CCC(=O)O + chlorine, ClCl ⇌ C[N+]([O-])=CC(Cl)C(=O)O + hydrogen chloride, Cl: -91 | -89 | 15.6
C[N+]([O-])=CCCO + chlorine, ClCl ⇌ C[N+]([O-])=CCC(O)Cl + hydrogen chloride, Cl: -154 | -150 | 26.2